Computed electron affinities of radicals (gas phase, 298.15 K, ±0.5 kcal/mol):

radical,anion,electron affinity (kcal/mol)
O=C1C=CC=C[C]1F,O=c1cccc[c-]1F,56.2